# Calculated vibrations (gas phase, harmonic)

## CCO[C@H]1CCC[C@@H]2CCC[C@H](C)C[C@@H]21, C14H26O

Frequencies (harmonic, cm-1): 42, 52, 79, 105, 120, 161, 187, 203, 224, 242, 247, 255, 287, 304, 335, 359, 385, 403, 420, 478, 483, 504, 549, 586, 603, 758, 780, 817, 823, 864, 872, 902, 908, 920, 930, 962, 975, 984, 1006, 1037, 1054, 1071, 1072, 1096, 1105, 1114, 1126, 1132, 1144, 1162, 1164, 1186, 1195, 1196, 1221, 1237, 1244, 1266, 1281, 1294, 1305, 1308, 1314, 1330, 1344, 1354, 1363, 1369, 1376, 1383, 1386, 1393, 1394, 1400, 1405, 1409, 1410, 1418, 1444, 1478, 1486, 1491, 1492, 1496, 1502, 1504, 1507, 1507, 1508, 1515, 1533, 2952, 2984, 2995, 2996, 3001, 3008, 3014, 3018, 3020, 3021, 3024, 3028, 3039, 3045, 3048, 3052, 3054, 3060, 3065, 3068, 3082, 3097, 3097, 3107, 3128, 3133
Zero-point energy: 1004 kJ/mol
Entropy at 298.15 K (vibrations below 60 cm^-1 counted as 60): 515.2 J/(mol K)
Rotational constants (GHz): 0.719, 0.449, 0.300

## CCO[C@H]1CCC[C@H]2CNCCC[C@@H]21, C12H23NO

Frequencies (harmonic, cm-1): 42, 54, 73, 101, 117, 150, 211, 232, 256, 282, 306, 317, 329, 374, 396, 409, 460, 472, 515, 539, 561, 598, 705, 756, 822, 837, 846, 855, 893, 905, 920, 928, 974, 993, 1003, 1022, 1053, 1067, 1079, 1101, 1123, 1130, 1138, 1148, 1151, 1165, 1180, 1191, 1204, 1223, 1235, 1253, 1285, 1296, 1298, 1306, 1319, 1322, 1344, 1354, 1374, 1380, 1383, 1386, 1390, 1392, 1402, 1408, 1409, 1413, 1442, 1480, 1487, 1490, 1492, 1495, 1500, 1502, 1504, 1508, 1511, 1534, 2946, 2974, 2984, 3000, 3008, 3014, 3019, 3020, 3021, 3023, 3032, 3034, 3048, 3055, 3058, 3065, 3077, 3079, 3084, 3086, 3128, 3134, 3534
Zero-point energy: 900 kJ/mol
Entropy at 298.15 K (vibrations below 60 cm^-1 counted as 60): 490.6 J/(mol K)
Rotational constants (GHz): 0.945, 0.488, 0.341

## CCO[C@H]1CCC[C@@H]2CNCCC[C@@H]21, C12H23NO

Frequencies (harmonic, cm-1): 54, 64, 86, 100, 153, 171, 221, 234, 261, 286, 290, 316, 345, 362, 390, 422, 466, 499, 526, 561, 600, 679, 706, 762, 825, 830, 855, 858, 872, 893, 912, 940, 945, 977, 1001, 1011, 1025, 1070, 1072, 1086, 1097, 1116, 1130, 1139, 1153, 1163, 1185, 1190, 1199, 1217, 1242, 1257, 1276, 1287, 1308, 1316, 1326, 1342, 1355, 1362, 1369, 1374, 1384, 1389, 1394, 1396, 1404, 1409, 1410, 1415, 1440, 1482, 1486, 1490, 1492, 1492, 1493, 1501, 1502, 1508, 1509, 1533, 2966, 2982, 3006, 3011, 3016, 3020, 3021, 3023, 3024, 3032, 3034, 3037, 3048, 3054, 3056, 3061, 3065, 3074, 3081, 3086, 3127, 3134, 3537
Zero-point energy: 902 kJ/mol
Entropy at 298.15 K (vibrations below 60 cm^-1 counted as 60): 483.1 J/(mol K)
Rotational constants (GHz): 1.113, 0.423, 0.393

## CCO[C@H]1CCC[C@H]2NCC[C@]3(N(C)C)NCC[C@]213, C15H29N3O

Frequencies (harmonic, cm-1): 48, 72, 90, 118, 133, 147, 154, 185, 218, 230, 237, 252, 257, 274, 293, 311, 330, 341, 366, 370, 385, 407, 414, 442, 462, 482, 519, 542, 564, 592, 601, 685, 723, 732, 778, 795, 819, 825, 832, 850, 863, 877, 910, 927, 940, 947, 970, 989, 999, 1008, 1028, 1036, 1037, 1076, 1082, 1087, 1104, 1123, 1128, 1136, 1140, 1150, 1161, 1178, 1179, 1190, 1201, 1207, 1216, 1229, 1243, 1252, 1272, 1281, 1290, 1298, 1306, 1309, 1312, 1326, 1335, 1346, 1355, 1364, 1377, 1384, 1390, 1406, 1420, 1440, 1448, 1451, 1456, 1478, 1486, 1489, 1491, 1493, 1494, 1498, 1504, 1508, 1517, 1519, 1523, 1525, 1532, 1536, 1552, 2959, 2984, 2985, 2987, 3002, 3027, 3032, 3038, 3042, 3047, 3049, 3053, 3054, 3063, 3064, 3083, 3088, 3094, 3102, 3117, 3118, 3122, 3128, 3128, 3132, 3142, 3153, 3514, 3590
Zero-point energy: 1161 kJ/mol
Entropy at 298.15 K (vibrations below 60 cm^-1 counted as 60): 554.3 J/(mol K)
Rotational constants (GHz): 0.536, 0.364, 0.292

## CCO[C@H]1CCC[C@H]2NCC[C@]3(N(C)C)NCC[C@@]213, C15H29N3O

Frequencies (harmonic, cm-1): 47, 62, 81, 82, 110, 142, 162, 167, 186, 225, 234, 250, 259, 264, 274, 295, 315, 330, 350, 361, 367, 401, 433, 454, 469, 480, 531, 538, 550, 563, 606, 635, 648, 739, 753, 803, 821, 826, 858, 867, 869, 900, 914, 928, 954, 969, 979, 998, 1001, 1021, 1034, 1059, 1062, 1070, 1077, 1103, 1106, 1112, 1120, 1133, 1136, 1156, 1164, 1184, 1186, 1190, 1192, 1200, 1214, 1224, 1253, 1257, 1265, 1276, 1291, 1295, 1303, 1312, 1324, 1337, 1350, 1367, 1370, 1378, 1381, 1392, 1396, 1401, 1408, 1420, 1430, 1450, 1456, 1468, 1479, 1482, 1489, 1492, 1493, 1495, 1508, 1512, 1519, 1520, 1524, 1525, 1531, 1534, 1545, 2966, 2986, 2988, 2998, 3011, 3014, 3027, 3033, 3036, 3043, 3048, 3051, 3051, 3070, 3076, 3084, 3086, 3090, 3092, 3092, 3096, 3101, 3123, 3126, 3128, 3141, 3155, 3502, 3583
Zero-point energy: 1159 kJ/mol
Entropy at 298.15 K (vibrations below 60 cm^-1 counted as 60): 565.2 J/(mol K)
Rotational constants (GHz): 0.472, 0.398, 0.337

## CCO[C@H]1CCC[C@H]2NCN[C@H](N[C@@H]3CCO[C@@H]3CO)[C@@H]21, C15H29N3O3

Frequencies (harmonic, cm-1): 19, 32, 39, 44, 53, 72, 87, 103, 110, 122, 129, 162, 183, 222, 254, 256, 278, 295, 300, 314, 362, 383, 400, 413, 419, 445, 461, 485, 516, 525, 539, 569, 615, 660, 704, 751, 790, 796, 817, 823, 830, 850, 854, 867, 890, 907, 919, 924, 933, 961, 985, 1004, 1015, 1030, 1037, 1049, 1068, 1076, 1079, 1091, 1111, 1118, 1130, 1142, 1144, 1146, 1152, 1163, 1179, 1182, 1188, 1192, 1212, 1216, 1231, 1235, 1240, 1260, 1274, 1288, 1301, 1307, 1314, 1320, 1332, 1339, 1344, 1352, 1353, 1368, 1374, 1380, 1386, 1389, 1396, 1397, 1404, 1410, 1423, 1428, 1441, 1448, 1474, 1479, 1492, 1492, 1493, 1494, 1502, 1503, 1507, 1508, 1534, 1535, 1539, 2963, 2978, 2989, 2994, 3013, 3020, 3023, 3024, 3028, 3035, 3037, 3042, 3046, 3055, 3058, 3082, 3083, 3085, 3089, 3092, 3108, 3114, 3118, 3125, 3132, 3519, 3536, 3543, 3824
Zero-point energy: 1186 kJ/mol
Entropy at 298.15 K (vibrations below 60 cm^-1 counted as 60): 633.1 J/(mol K)
Rotational constants (GHz): 0.357, 0.231, 0.198